Calculated conformers (isolated molecules, atoms numbered as in the SMILES, hydrogens last, from a machine-learned potential, ±0.004 eV):

CCO[C@H]1C[C@H](C[C@H]2CCCC[C@@H]2NO)CC[C@H]1/C(C=O)=N\O:

conformer: shape, energy above the lowest (eV)
- 1: C1-C2-O3-C4 174°; C2-O3-C4-C5 158°; C5-C6-C7-C8 176°; C6-C7-C8-C9 -46°; C12-C13-N14-O15 149°, 0.000
- 2: C1-C2-O3-C4 174°; C2-O3-C4-C5 76°; C5-C6-C7-C8 90°; C6-C7-C8-C9 -61°; C12-C13-N14-O15 148°, 0.005
- 3: C1-C2-O3-C4 83°; C2-O3-C4-C5 86°; C5-C6-C7-C8 60°; C6-C7-C8-C9 60°; C12-C13-N14-O15 57°, 0.027
- 4: C1-C2-O3-C4 84°; C2-O3-C4-C5 91°; C5-C6-C7-C8 144°; C6-C7-C8-C9 64°; C12-C13-N14-O15 161°, 0.152
- 5: C1-C2-O3-C4 82°; C2-O3-C4-C5 91°; C5-C6-C7-C8 -60°; C6-C7-C8-C9 153°; C12-C13-N14-O15 162°, 0.166

CCO[C@H]1C[C@@H](C[C@H]2CCCC[C@H]2NO)CC[C@@H]1/C(C=O)=N\O:

- 1: C1-C2-O3-C4 175°; C2-O3-C4-C5 79°; C5-C6-C7-C8 -179°; C6-C7-C8-C9 57°; C12-C13-N14-O15 52°, 0.000
- 2: C1-C2-O3-C4 -81°; C2-O3-C4-C5 160°; C5-C6-C7-C8 -174°; C6-C7-C8-C9 72°; C12-C13-N14-O15 -71°, 0.006
- 3: C1-C2-O3-C4 -178°; C2-O3-C4-C5 84°; C5-C6-C7-C8 47°; C6-C7-C8-C9 63°; C12-C13-N14-O15 -60°, 0.108
- 4: C1-C2-O3-C4 -76°; C2-O3-C4-C5 165°; C5-C6-C7-C8 -173°; C6-C7-C8-C9 68°; C12-C13-N14-O15 -148°, 0.132
- 5: C1-C2-O3-C4 180°; C2-O3-C4-C5 82°; C5-C6-C7-C8 -147°; C6-C7-C8-C9 -54°; C12-C13-N14-O15 -71°, 0.179

NC(=O)CCOC=O:

- 1: H9-N1-C2-O3 -179°; N1-C2-C4-C5 -139°; C2-C4-C5-O6 67°; C4-C5-O6-C7 79°; C5-O6-C7-O8 -1°, 0.000
- 2: H9-N1-C2-O3 173°; N1-C2-C4-C5 159°; C2-C4-C5-O6 171°; C4-C5-O6-C7 78°; C5-O6-C7-O8 -1°, 0.008
- 3: H9-N1-C2-O3 165°; N1-C2-C4-C5 22°; C2-C4-C5-O6 69°; C4-C5-O6-C7 -114°; C5-O6-C7-O8 3°; hydrogen bond N1-H···O8 2.08 Å, 0.010
- 4: H9-N1-C2-O3 -169°; N1-C2-C4-C5 -141°; C2-C4-C5-O6 68°; C4-C5-O6-C7 -178°; C5-O6-C7-O8 -2°, 0.011
- 5: H9-N1-C2-O3 -8°; N1-C2-C4-C5 -68°; C2-C4-C5-O6 72°; C4-C5-O6-C7 178°; C5-O6-C7-O8 0°, 0.030